# Bonds broken and formed (calculated, isolated molecules, 298.15 K, bond dissociation enthalpies in kJ/mol, machine-learned potential, ±3 kJ/mol)

O=C1CC(Cc2ccccc2)C(=O)O1 + CCl → C + O=C1CC(C(Cl)c2ccccc2)C(=O)O1: ΔH -17 kJ/mol
  broken: H-C in O=C1CC(Cc2ccccc2)C(=O)O1 377, C-Cl in CCl 350
  formed: H-C in C 438, C-Cl in O=C1CC(C(Cl)c2ccccc2)C(=O)O1 306

N#Cc1cccc(OCC(N)=O)c1 + [H][H] → NC(=O)COc1ccccc1 + C#N: ΔH -7 kJ/mol
  broken: C-C in N#Cc1cccc(OCC(N)=O)c1 557, H-H in [H][H] 435
  formed: C-H in NC(=O)COc1ccccc1 471, C-H in C#N 528

COC(=O)c1ccc(Cc2ccccc2)[nH]1 + C → CC + O=C(O)c1ccc(Cc2ccccc2)[nH]1: ΔH -31 kJ/mol
  broken: C-O in COC(=O)c1ccc(Cc2ccccc2)[nH]1 371, C-H in C 438
  formed: C-C in CC 377, O-H in O=C(O)c1ccc(Cc2ccccc2)[nH]1 463